Proton affinities (calculated, gas phase, 298.15 K, ±0.5 kcal/mol)

**O=CN(CS)CCCl**

ion formed	atom	proton affinity (kcal/mol)
[OH+]=CN(CS)CCCl	O	207.5
O=CN(C[SH2+])CCCl	S	190.4

**O=CN(CS)Cc1ccc(C(F)(F)F)cc1**

ion formed	atom	proton affinity (kcal/mol)
[OH+]=CN(CS)Cc1ccc(C(F)(F)F)cc1	O	207.0
O=CN(C[SH2+])Cc1ccc(C(F)(F)F)cc1	S	193.6

**O=CN(C[SiH3])CC(F)(F)F**

ion formed	atom	proton affinity (kcal/mol)
[OH+]=CN(C[SiH3])CC(F)(F)F	O	206.0

**O=CN(C[SiH3])CCC(=O)O**

ion formed	atom	proton affinity (kcal/mol)
O=C(O)CCN(C=[OH+])C[SiH3]	O	217.7

**O=CN(Cc1cccs1)CC1CO1**

ion formed	atom	proton affinity (kcal/mol)
[OH+]=CN(Cc1cccs1)CC1CO1	O	219.8

**O=CN(Cc1cccs1)C[N+](=O)[O-]**

ion formed	atom	proton affinity (kcal/mol)
O=[N+]([O-])CN(C=[OH+])Cc1cccs1	O	200.7

**O=CN(Cc1ccncc1)Cc1cccs1**

ion formed	atom	proton affinity (kcal/mol)
O=CN(Cc1cc[nH+]cc1)Cc1cccs1	N	230.0
[OH+]=CN(Cc1ccncc1)Cc1cccs1	O	212.0

**C=C(C)CN(C)[N+](=O)[O-]**

ion formed	atom	proton affinity (kcal/mol)
C=C(C)C[NH+](C)[N+](=O)[O-]	N	198.5